Geometry and vibrations, computed (gas phase, Å, at the energy minimum)

COC(=O)[C@H]1CC[C@@H](SC)C1=O, C8H12O3S:

24
COC(=O)[C@H]1CC[C@@H](SC)C1=O
C 1.7357 2.2973 -2.5410
O 0.7375 2.1230 -1.5282
C 0.2040 0.8972 -1.4843
O 0.4813 0.0125 -2.2521
C -0.7646 0.7696 -0.3377
C -1.8613 -0.2725 -0.5294
C -2.1758 -0.7534 0.8948
C -0.8155 -0.7995 1.5832
S 0.0334 -2.3256 1.0802
C 1.5866 -2.1458 1.9708
C -0.0448 0.3489 0.9580
O 0.9526 0.8576 1.4032
H 1.3154 2.0965 -3.5226
H 2.5692 1.6233 -2.3636
H 2.0526 3.3302 -2.4599
H -1.1770 1.7582 -0.1251
H -2.7355 0.1347 -1.0320
H -1.4676 -1.0889 -1.1322
H -2.8068 -0.0259 1.4089
H -2.6858 -1.7144 0.9143
H -0.8373 -0.7311 2.6690
H 1.4107 -2.0984 3.0431
H 2.1697 -3.0339 1.7391
H 2.1231 -1.2596 1.6437

Vibrational wavenumbers, cm⁻¹: 28, 44, 69, 103, 134, 152, 165, 173, 218, 224, 259, 319, 332, 376, 484, 520, 602, 636, 694, 729, 746, 778, 852, 895, 930, 939, 979, 987, 994, 1034, 1062, 1100, 1155, 1167, 1185, 1197, 1206, 1228, 1244, 1263, 1294, 1337, 1345, 1362, 1386, 1470, 1478, 1491, 1497, 1497, 1507, 1510, 1782, 1799, 3049, 3050, 3065, 3067, 3080, 3098, 3113, 3135, 3143, 3150, 3154, 3183
Zero-point energy: 5.285 eV
Entropy at 298.15 K (vibrations below 60 cm^-1 counted as 60): 475.6 J/(mol K)
Rotational constants (GHz): 1.339, 0.554, 0.500

COC(=O)[C@H]1CC[C@H]([SiH3])C1=O, C7H12O3Si:

23
COC(=O)[C@H]1CC[C@H]([SiH3])C1=O
C 0.8856 -3.6079 -1.5591
O 0.0722 -2.4757 -1.2271
C 0.4536 -1.8273 -0.1225
O 1.3597 -2.1786 0.5897
C -0.3647 -0.5854 0.0986
C -0.5893 -0.2058 1.5565
C -0.8273 1.3089 1.5068
C 0.1599 1.8170 0.4459
Si -0.3697 3.3643 -0.4795
C 0.3693 0.6368 -0.4848
O 1.0108 0.6379 -1.5038
H 0.4506 -4.0230 -2.4602
H 1.9095 -3.2899 -1.7363
H 0.8695 -4.3341 -0.7511
H -1.3077 -0.6705 -0.4464
H 0.3199 -0.4296 2.1155
H -1.4134 -0.7511 2.0115
H -1.8562 1.5080 1.1956
H -0.6818 1.7869 2.4726
H 1.1377 2.0156 0.8980
H 0.6856 3.8322 -1.3915
H -1.5983 3.0542 -1.2383
H -0.6758 4.4171 0.5097

Vibrational wavenumbers, cm⁻¹: 27, 44, 89, 114, 127, 145, 156, 214, 218, 264, 318, 374, 428, 513, 519, 598, 631, 639, 710, 770, 806, 849, 892, 924, 939, 954, 961, 966, 994, 1009, 1048, 1107, 1116, 1144, 1180, 1186, 1210, 1219, 1239, 1268, 1297, 1333, 1353, 1392, 1480, 1497, 1501, 1507, 1512, 1780, 1800, 2249, 2252, 2283, 3028, 3037, 3061, 3067, 3068, 3114, 3125, 3152, 3184
Zero-point energy: 4.896 eV
Entropy at 298.15 K (vibrations below 60 cm^-1 counted as 60): 460.6 J/(mol K)
Rotational constants (GHz): 2.087, 0.531, 0.463

COC(=O)[C@H]1CC[C@H](c2ccc(C#N)cc2)C1=O, C14H13NO3:

31
COC(=O)[C@H]1CC[C@H](c2ccc(C#N)cc2)C1=O
C 0.9589 -2.2798 4.6684
O 0.7990 -1.1293 3.8268
C 1.4352 -1.2096 2.6564
O 2.1335 -2.1345 2.3253
C 1.1434 -0.0206 1.7794
C 2.3167 0.4462 0.9212
C 1.6496 1.0235 -0.3305
C 0.5454 0.0159 -0.6368
C -0.5534 0.4035 -1.5844
C -1.5357 -0.5357 -1.9133
C -2.5678 -0.2105 -2.7774
C -2.6297 1.0698 -3.3322
C -3.6933 1.4113 -4.2319
N -4.5511 1.6866 -4.9600
C -1.6539 2.0132 -3.0176
C -0.6245 1.6760 -2.1482
C 0.0527 -0.3917 0.7583
O -0.9935 -0.9180 1.0234
H 0.5707 -3.1626 4.1681
H 0.3905 -2.0637 5.5648
H 2.0089 -2.4318 4.9022
H 0.7359 0.7870 2.3893
H 2.9264 -0.4191 0.6608
H 2.9473 1.1673 1.4351
H 1.2130 1.9970 -0.0967
H 2.3438 1.1546 -1.1576
H 1.0247 -0.8982 -1.0123
H -1.4941 -1.5240 -1.4794
H -3.3255 -0.9386 -3.0265
H -1.7019 3.0000 -3.4542
H 0.1289 2.4157 -1.9206

Vibrational wavenumbers, cm⁻¹: 20, 32, 35, 58, 82, 112, 139, 154, 162, 202, 214, 248, 262, 298, 343, 379, 400, 408, 455, 497, 542, 550, 557, 567, 638, 655, 685, 733, 755, 782, 816, 847, 852, 877, 901, 924, 962, 974, 989, 1007, 1013, 1041, 1057, 1107, 1126, 1147, 1166, 1180, 1186, 1203, 1212, 1223, 1233, 1239, 1270, 1295, 1307, 1324, 1338, 1342, 1377, 1386, 1441, 1480, 1497, 1503, 1507, 1514, 1550, 1610, 1661, 1784, 1810, 2280, 2995, 3045, 3068, 3069, 3078, 3117, 3130, 3154, 3186, 3198, 3202, 3213, 3216
Zero-point energy: 6.645 eV
Entropy at 298.15 K (vibrations below 60 cm^-1 counted as 60): 542.3 J/(mol K)
Rotational constants (GHz): 1.268, 0.173, 0.160

COC(=O)[C@H]1CC[C@H](c2ccc(Cl)cc2)C1=O, C13H13ClO3:

30
COC(=O)[C@H]1CC[C@H](c2ccc(Cl)cc2)C1=O
C -0.4582 4.3251 2.6938
O -0.9703 3.1599 2.0331
C -0.4120 2.9110 0.8454
O 0.4179 3.6147 0.3270
C -0.9185 1.6250 0.2503
C -1.0562 1.6318 -1.2700
C -0.7973 0.1772 -1.6731
C 0.3713 -0.2434 -0.7765
C 0.6053 -1.7165 -0.6277
C -0.2984 -2.5100 0.0804
C -0.1074 -3.8789 0.2016
C 1.0044 -4.4620 -0.3935
Cl 1.2529 -6.1687 -0.2402
C 1.9201 -3.6976 -1.1000
C 1.7130 -2.3263 -1.2096
C 0.0831 0.4884 0.5356
O 0.5429 0.2278 1.6139
H -0.9925 4.3832 3.6343
H 0.6098 4.2180 2.8619
H -0.6399 5.2094 2.0893
H -1.8504 1.3435 0.7437
H -0.2857 2.2810 -1.6867
H -2.0259 1.9980 -1.5987
H -0.5707 0.0631 -2.7306
H -1.6672 -0.4443 -1.4487
H 1.2821 0.2309 -1.1611
H -1.1579 -2.0567 0.5574
H -0.8039 -4.4903 0.7553
H 2.7808 -4.1677 -1.5517
H 2.4287 -1.7256 -1.7552

Vibrational wavenumbers, cm⁻¹: 18, 22, 37, 47, 96, 104, 149, 156, 188, 209, 236, 244, 303, 334, 346, 376, 414, 429, 460, 514, 542, 566, 635, 641, 696, 713, 733, 783, 809, 837, 843, 872, 893, 921, 955, 962, 978, 1002, 1011, 1036, 1054, 1110, 1121, 1122, 1137, 1166, 1180, 1185, 1200, 1211, 1222, 1237, 1274, 1293, 1304, 1320, 1334, 1336, 1371, 1386, 1440, 1479, 1497, 1501, 1507, 1512, 1534, 1622, 1649, 1784, 1810, 3014, 3046, 3066, 3069, 3073, 3118, 3128, 3153, 3175, 3180, 3185, 3212, 3213
Zero-point energy: 6.425 eV
Entropy at 298.15 K (vibrations below 60 cm^-1 counted as 60): 533.3 J/(mol K)
Rotational constants (GHz): 1.307, 0.160, 0.153

COC(=O)[C@H]1CC[C@H](c2ccc(F)cc2)C1=O, C13H13FO3:

30
COC(=O)[C@H]1CC[C@H](c2ccc(F)cc2)C1=O
C 2.1871 -2.6273 3.7747
O 1.7094 -1.4224 3.1620
C 2.0312 -1.2934 1.8719
O 2.7147 -2.0773 1.2628
C 1.3991 -0.0708 1.2636
C 2.2307 0.6160 0.1836
C 1.1877 1.2176 -0.7624
C 0.1216 0.1226 -0.8657
C -1.2167 0.5334 -1.4017
C -1.6237 0.1407 -2.6740
C -2.8509 0.5406 -3.1938
C -3.6645 1.3387 -2.4140
F -4.8539 1.7286 -2.9022
C -3.2995 1.7460 -1.1430
C -2.0706 1.3365 -0.6440
C 0.0933 -0.4663 0.5447
O -0.7902 -1.1197 1.0294
H 1.7560 -3.4921 3.2778
H 3.2705 -2.6791 3.7113
H 1.8619 -2.5750 4.8068
H 1.1135 0.6183 2.0603
H 2.8191 -0.1397 -0.3372
H 2.9131 1.3576 0.5924
H 0.7436 2.1153 -0.3260
H 1.5990 1.4872 -1.7325
H 0.5276 -0.6835 -1.4887
H -0.9776 -0.4909 -3.2693
H -3.1768 0.2387 -4.1776
H -3.9712 2.3616 -0.5639
H -1.7832 1.6382 0.3549

Vibrational wavenumbers, cm⁻¹: 19, 22, 38, 54, 100, 110, 153, 168, 198, 217, 248, 259, 325, 368, 386, 399, 422, 444, 492, 540, 566, 573, 642, 643, 697, 733, 772, 801, 827, 831, 849, 878, 893, 922, 952, 959, 973, 1002, 1011, 1035, 1054, 1108, 1115, 1136, 1166, 1178, 1180, 1186, 1212, 1223, 1237, 1267, 1273, 1299, 1304, 1323, 1333, 1336, 1372, 1386, 1450, 1479, 1497, 1501, 1507, 1512, 1555, 1644, 1661, 1784, 1810, 3011, 3045, 3066, 3068, 3074, 3117, 3127, 3152, 3177, 3181, 3184, 3217, 3217
Zero-point energy: 6.462 eV
Entropy at 298.15 K (vibrations below 60 cm^-1 counted as 60): 523.6 J/(mol K)
Rotational constants (GHz): 1.351, 0.198, 0.188

COC(=O)[C@H]1CC[C@@H](c2ccncc2)C1=O, C12H13NO3:

29
COC(=O)[C@H]1CC[C@@H](c2ccncc2)C1=O
C -0.9964 3.9943 -1.1401
O -0.1159 2.9740 -1.6329
C 0.3930 2.1793 -0.6908
O 0.1913 2.3164 0.4920
C 1.2089 1.0598 -1.2902
C 2.3797 0.6443 -0.3984
C 1.7912 -0.3791 0.5812
C 0.7854 -1.1793 -0.2512
C -0.3419 -1.8106 0.5110
C -1.1781 -1.0394 1.3168
C -2.2093 -1.6612 2.0058
N -2.4611 -2.9732 1.9501
C -1.6608 -3.7014 1.1712
C -0.6025 -3.1730 0.4394
C 0.2923 -0.1811 -1.3062
O -0.6527 -0.3297 -2.0316
H -0.4810 4.6202 -0.4172
H -1.8636 3.5392 -0.6693
H -1.2891 4.5679 -2.0109
H 1.4743 1.3210 -2.3111
H 2.8285 1.4908 0.1160
H 3.1457 0.1770 -1.0180
H 1.2704 0.1444 1.3806
H 2.5513 -1.0161 1.0280
H 1.3135 -1.9534 -0.8184
H -1.0355 0.0303 1.4070
H -2.8690 -1.0786 2.6358
H -1.8747 -4.7617 1.1284
H 0.0060 -3.8209 -0.1770

Vibrational wavenumbers, cm⁻¹: 19, 32, 40, 87, 92, 129, 151, 194, 215, 240, 262, 305, 329, 385, 386, 448, 491, 552, 594, 611, 656, 676, 710, 744, 764, 827, 841, 851, 890, 900, 921, 956, 980, 988, 1006, 1009, 1025, 1077, 1085, 1095, 1109, 1134, 1169, 1185, 1196, 1206, 1215, 1243, 1248, 1255, 1264, 1302, 1315, 1343, 1356, 1377, 1384, 1448, 1479, 1492, 1497, 1506, 1507, 1534, 1611, 1648, 1771, 1806, 3024, 3060, 3069, 3080, 3121, 3124, 3136, 3154, 3169, 3170, 3185, 3187, 3191
Zero-point energy: 6.375 eV
Entropy at 298.15 K (vibrations below 60 cm^-1 counted as 60): 502.1 J/(mol K)
Rotational constants (GHz): 1.012, 0.333, 0.300